## Reaction enthalpies from bond strengths (calculated, isolated molecules, 298.15 K, bond dissociation enthalpies in kcal/mol, from a machine-learned potential, ±0.5 kcal/mol)

O=C(CC1CC1)SCF + water (O) → hydroxymethylcyclopropane (OCC1CC1) + O=CSCF; broken C-C in O=C(CC1CC1)SCF 79.6, O-H in water (O) 118.6; formed C-O in hydroxymethylcyclopropane (OCC1CC1) 91.9, C-H in O=CSCF 87.2; ΔH 198.2 - 179.1 = 19.1 kcal/mol